## Bonds broken and formed (calculated, gas phase, 298.15 K, bond dissociation enthalpies in kJ/mol, machine-learned potential, ±1.8 kJ/mol)

C#CCN1CC1 + hydrogen fluoride (F) → fluoroacetylene (C#CF) + CN1CC1
Broken: C-C in C#CCN1CC1 499.9, F-H in hydrogen fluoride (F) 570.3
Formed: C-F in fluoroacetylene (C#CF) 542.4, C-H in CN1CC1 401.6
ΔH = 1070.2 - 944.0 = 126.2 kJ/mol